Distorted molecules: calculated positions (Å) and forces (eV/Å, ±0.009); atoms in the order of the SMILES, hydrogens last

# O/C(=C/c1ccc(F)cc1)C1CC1

Energy above the relaxed shape: 0.25 eV

atom x y z Fx Fy Fz
O1 3.24 -0.65 -0.22 -0.01 -0.04 -0.06
C2 1.92 -0.36 0.00 0.07 0.22 1.10
C3 1.24 0.25 -0.98 -0.04 -0.05 0.06
C4 -0.13 0.76 -0.93 0.01 0.01 -0.01
C5 -0.92 0.71 -2.08 -0.01 0.01 -0.01
C6 -2.23 1.18 -2.09 0.00 0.00 0.03
C7 -2.74 1.71 -0.92 0.02 0.00 0.00
F8 -4.01 2.16 -0.92 0.00 0.00 0.00
C9 -1.99 1.79 0.24 -0.04 0.02 0.01
C10 -0.69 1.33 0.22 0.01 0.01 0.02
C11 1.43 -0.73 1.39 -1.78 -3.52 -4.74
C12 0.09 -1.47 1.46 0.81 0.41 0.51
C13 1.36 -2.27 1.61 -0.07 0.86 0.35
H14 3.52 -1.26 0.46 -0.02 0.01 -0.01
H15 1.78 0.38 -1.92 -0.03 -0.07 0.00
H16 -0.50 0.30 -2.99 0.01 -0.01 0.00
H17 -2.84 1.14 -2.98 0.00 0.00 -0.01
H18 -2.43 2.24 1.12 0.01 0.00 -0.01
H19 -0.09 1.42 1.12 0.00 0.00 -0.01
H20 1.72 -0.16 2.16 1.01 2.06 2.86
H21 -0.48 -1.62 0.55 0.11 0.19 -0.06
H22 -0.50 -1.27 2.34 -0.08 -0.14 0.02
H23 1.64 -2.60 2.60 -0.08 -0.14 0.04
H24 1.62 -2.93 0.81 0.12 0.16 -0.05

# CC(=O)CCC(=O)OO[N+](=O)[O-]

Energy above the relaxed shape: 8.89 eV

atom x y z Fx Fy Fz
C1 -0.84 -1.19 2.87 0.92 4.56 4.70
C2 -0.66 0.09 1.85 18.19 -13.41 8.55
O3 -1.53 0.45 1.44 -21.73 11.08 -9.89
C4 0.66 0.20 1.22 6.36 -4.57 9.19
C5 0.89 0.91 0.07 0.50 8.66 1.71
C6 0.15 0.28 -0.85 -2.70 -1.78 -9.92
O7 0.02 -0.80 -1.30 0.34 -2.78 2.61
O8 -0.40 1.15 -2.09 4.46 8.05 8.38
O9 -1.02 0.54 -2.87 -4.87 -4.48 -6.64
N10 0.06 0.25 -4.19 -1.68 -2.08 2.26
O11 1.18 0.36 -3.61 -2.72 -0.78 -4.42
O12 -0.71 -0.28 -5.08 4.83 1.90 2.11
H13 0.01 -0.84 3.78 -2.34 -1.58 -2.13
H14 -0.69 -2.21 2.62 0.50 -0.72 -0.88
H15 -1.90 -1.05 3.36 2.10 -0.30 -1.02
H16 1.08 -0.90 1.17 -0.98 1.74 -0.02
H17 1.41 0.56 2.22 -1.85 -0.67 -2.79
H18 1.91 1.22 -0.23 -0.49 -0.70 0.05
H19 0.36 1.98 0.43 1.16 -2.15 -1.85

# CC(=O)CCOC(=O)OCOC(C)=O

Energy above the relaxed shape: 3.81 eV

atom x y z Fx Fy Fz
C1 -0.37 -3.47 -3.18 2.91 4.34 -3.34
C2 -0.94 -2.06 -3.00 -0.68 1.25 1.57
O3 -0.88 -1.04 -3.69 0.57 -2.35 0.26
C4 -1.79 -1.95 -1.71 3.10 -0.64 2.76
C5 -1.65 -0.58 -1.08 -9.97 -1.85 -1.09
O6 -0.53 -0.32 -0.57 6.39 2.12 3.25
C7 -0.32 0.97 -0.16 2.20 -1.37 -1.34
O8 -1.05 1.89 -0.30 -0.93 0.03 0.38
O9 1.01 1.05 0.22 -2.95 1.36 -0.01
C10 1.24 2.41 0.66 7.83 -2.76 0.99
O11 1.08 2.58 1.99 -2.73 0.93 2.83
C12 1.89 2.04 2.99 1.66 -1.01 -7.32
C13 1.34 2.06 4.22 -0.94 -0.90 8.24
O14 2.89 1.49 2.63 1.05 -0.18 0.52
H15 0.17 -3.34 -4.21 -1.19 -1.50 1.84
H16 -1.13 -4.09 -2.94 -2.76 -2.47 -0.60
H17 0.30 -3.72 -2.39 1.17 0.45 0.57
H18 -2.76 -2.33 -1.89 -1.17 0.19 -0.10
H19 -1.37 -2.55 -0.81 -0.36 -0.23 -1.89
H20 -2.57 -0.42 -0.36 1.65 -0.72 -0.36
H21 -2.03 0.04 -1.80 0.14 2.44 -2.17
H22 2.41 2.40 0.53 -2.05 0.30 -0.26
H23 0.91 3.27 0.20 -1.88 1.09 -1.66
H24 0.46 1.37 4.40 0.89 1.18 -0.62
H25 1.20 3.03 4.70 -0.85 0.28 -0.77
H26 2.13 1.71 5.01 -1.10 0.00 -1.69

# NC[C@H]1CC[C@H]1c1ccc(C(F)(F)F)cc1

Energy above the relaxed shape: 0.28 eV

atom x y z Fx Fy Fz
N1 2.42 -0.40 0.34 0.01 -0.01 -0.01
C2 2.05 -1.08 -0.90 0.00 0.01 0.00
C3 0.96 -2.12 -0.70 0.02 0.00 0.03
C4 1.20 -3.09 0.47 -0.04 -0.03 -0.02
C5 0.19 -2.30 1.33 0.04 0.03 -0.01
C6 -0.34 -1.65 0.03 -0.04 0.01 0.00
C7 -0.74 -0.20 0.00 0.01 0.02 -0.02
C8 -0.90 0.45 -1.23 -0.02 0.00 0.03
C9 -1.27 1.78 -1.29 0.04 -0.08 0.03
C10 -1.50 2.49 -0.11 0.22 -0.18 -0.35
C11 -1.86 3.94 -0.17 2.46 -1.52 -3.27
F12 -0.77 4.72 -0.17 0.64 0.18 -0.31
F13 -2.55 4.28 0.79 -3.28 1.59 4.63
F14 -2.55 4.24 -1.28 -0.05 0.01 -0.73
C15 -1.35 1.86 1.12 -0.01 0.02 -0.06
C16 -0.97 0.52 1.17 -0.01 -0.04 0.02
H17 1.73 0.31 0.57 -0.01 0.00 0.00
H18 3.30 0.09 0.21 -0.01 0.00 0.00
H19 2.94 -1.60 -1.27 0.00 0.00 0.00
H20 1.74 -0.38 -1.69 0.00 0.00 0.00
H21 0.77 -2.59 -1.67 0.00 -0.01 -0.01
H22 2.22 -3.13 0.85 0.02 0.00 0.01
H23 0.86 -4.10 0.25 0.01 0.01 0.00
H24 0.71 -1.58 1.96 -0.01 -0.01 0.00
H25 -0.52 -2.86 1.92 -0.01 -0.01 0.01
H26 -1.17 -2.24 -0.35 0.01 0.00 0.00
H27 -0.74 -0.10 -2.15 0.01 -0.01 -0.01
H28 -1.40 2.27 -2.25 0.00 0.01 0.02
H29 -1.54 2.41 2.03 0.01 0.00 0.04
H30 -0.86 0.03 2.13 0.01 0.01 0.00